## Electron affinities of radicals, computed (isolated molecules, 298.15 K, ±0.03 eV)

radical: anion | electron affinity (eV)
COOCC(=O)[N]CCN: COOCC(=O)[N-]CCN | 3.006
COOCC(=O)NCC[NH]: COOCC(=O)NCC[NH-] | 1.611
N#C[CH]CC(=N)OCC(=O)O: N#C[CH-]CC(=N)OCC(=O)O | 1.978
N#CCCC(=N)O[CH]C(=O)O: N#CCCC(=N)O[CH-]C(=O)O | 2.256
N#CCCC(=N)OCC([O])=O: N#CCCC(=N)OCC(=O)[O-] | 4.077
[O]C(=O)CCCC(Br)c1ccccc1: O=C([O-])CCCC(Br)c1ccccc1 | 3.672
O=C(O)[CH]CCC(Br)c1ccccc1: O=C(O)[CH-]CCC(Br)c1ccccc1 | 2.030
CCOc1cc(CN)oc1S(=O)(=O)[N]c1nc(S(N)(=O)=O)n[nH]1: CCOc1cc(CN)oc1S(=O)(=O)[N-]c1nc(S(N)(=O)=O)n[nH]1 | 4.013
CCOc1cc(CN)oc1S(=O)(=O)Nc1nc(S([NH])(=O)=O)n[nH]1: CCOc1cc(CN)oc1S(=O)(=O)Nc1nc(S([NH-])(=O)=O)n[nH]1 | 3.883
CCOc1cc(CN)oc1S(=O)(=O)NC1=NC(S(N)(=O)=O)=N[N]1: CCOc1cc(CN)oc1S(=O)(=O)Nc1nc(S(N)(=O)=O)n[n-]1 | 4.353
NC[CH]C(=O)C(=O)Cc1ccc(N)cc1: NC[CH-]C(=O)C(=O)Cc1ccc(N)cc1 | 2.466
NCCC(=O)C(=O)[CH]c1ccc(N)cc1: NCCC(=O)C(=O)[CH-]c1ccc(N)cc1 | 2.277
[NH]c1ccc(CC(=O)C(=O)CCN)cc1: [NH-]c1ccc(CC(=O)C(=O)CCN)cc1 | 2.184